Computed bond dissociation enthalpy by substituent (isolated molecules, 298.15 K, from a machine-learned potential, ±0.02 eV)

substituent: molecule; product; bond dissociation enthalpy (eV)
- H: CC(=O)OC(=O)CC=O; CC(=O)O[C]=O + [CH2]C=O; 3.531
- ethyl: CCC(=O)CC(=O)OC(C)=O; [CH2]C(=O)CC + CC(=O)O[C]=O; 3.614
- silyl: CC(=O)OC(=O)CC(=O)[SiH3]; CC(=O)O[C]=O + [CH2]C(=O)[SiH3]; 3.531
- hydroxy: CC(=O)OC(=O)CC(=O)O; CC(=O)O[C]=O + [CH2]C(=O)O; 3.656
- acetyl: CC(=O)OC(=O)CC(=O)C(C)=O; CC(=O)O[C]=O + [CH2]C(=O)C(C)=O; 3.530

- H: CC(=O)OC(C)CCCO; [CH2]C(CCCO)OC(C)=O + [H]; 4.453
- trifluoromethoxy: CC(CCCO)OC(=O)COC(F)(F)F; [CH2]C(CCCO)OC(=O)COC(F)(F)F + [H]; 4.469
- chloro: CC(CCCO)OC(=O)CCl; [CH2]C(CCCO)OC(=O)CCl + [H]; 4.476
- 2-thienyl: CC(CCCO)OC(=O)Cc1cccs1; [CH2]C(CCCO)OC(=O)Cc1cccs1 + [H]; 4.464
- methoxymethyl: COCCC(=O)OC(C)CCCO; [CH2]C(CCCO)OC(=O)CCOC + [H]; 4.471